**Heats of reaction, calculated (isolated molecules, 298.15 K, from a machine-learned potential, ±0.03 eV)**

reaction: type | reaction enthalpy (eV) | ΔG (eV)
- C1CC2CCCC23CNC3C1 + chlorine (ClCl) ⇌ ClC12CCCC3NCC31CCC2 + hydrogen chloride (Cl): chlorination of a saturated carbon | -1.343 | -1.324
- C1CC2CCCC23CNC3C1 + chlorine (ClCl) ⇌ ClC1CCC2CCCC23CNC13 + hydrogen chloride (Cl): chlorination of a saturated carbon | -1.388 | -1.365
- C1CC2CCNC2C1 + chlorine (ClCl) ⇌ ClC1CCC2NCCC12 + hydrogen chloride (Cl): chlorination of a saturated carbon | -1.307 | -1.280
- C1CC2CCNC2C1 + chlorine (ClCl) ⇌ ClC12CCCC1NCC2 + hydrogen chloride (Cl): chlorination of a saturated carbon | -1.420 | -1.389
- C1CC2CCNCC2OCN1 + chlorine (ClCl) ⇌ ClC1CNCC2OCNCCC12 + hydrogen chloride (Cl): chlorination of a saturated carbon | -1.353 | -1.309
- C1CC2CCNCC2OCN1 + chlorine (ClCl) ⇌ ClC12CNCCC1CCNCO2 + hydrogen chloride (Cl): chlorination of a saturated carbon | -1.591 | -1.524
- C1CC2CCOC2C1 + chlorine (ClCl) ⇌ ClC12CCCC1CCO2 + hydrogen chloride (Cl): chlorination of a saturated carbon | -1.466 | -1.474
- C1CC2CCOC2C1 + chlorine (ClCl) ⇌ ClC1CC2CCCC2O1 + hydrogen chloride (Cl): chlorination of a saturated carbon | -1.456 | -1.443
- C1CC2CCOC2CN1 + chlorine (ClCl) ⇌ ClC1CC2CCNCC2O1 + hydrogen chloride (Cl): chlorination of a saturated carbon | -1.454 | -1.419
- C1CC2CCOC2CN1 + chlorine (ClCl) ⇌ ClC1COC2CNCCC12 + hydrogen chloride (Cl): chlorination of a saturated carbon | -1.323 | -1.300
- C1CC2CCOC2CO1 + chlorine (ClCl) ⇌ ClC1CC2CCOC2CO1 + hydrogen chloride (Cl): chlorination of a saturated carbon | -1.505 | -1.481
- C1CC2CCOC2CO1 + chlorine (ClCl) ⇌ ClC1COC2COCCC12 + hydrogen chloride (Cl): chlorination of a saturated carbon | -1.276 | -1.246